Bonds broken and formed (computed, gas phase, 298.15 K, bond dissociation enthalpies in kJ/mol, ±1.8 kJ/mol):

CCPC + hydrogen peroxide, OO -> ethanol, CCO + CPO: ΔH -281.3 kJ/mol
  broken: C-P in CCPC 295.9, O-O in hydrogen peroxide, OO 209.5
  formed: C-O in ethanol, CCO 392.7, P-O in CPO 394.0